Computed conformers (isolated molecules, atoms numbered as in the SMILES, hydrogens last, from a machine-learned potential, ±0.1 kcal/mol):

**CC(C)(C)c1cccc2cc(C(=O)O)[nH]c12**

| conformer | shape | ΔE (kcal/mol) |
| --- | --- | --- |
| 1 | C1-C2-C5-C6 0°; C10-C11-C12-O13 180°; C11-C12-O14-H30 180° | 0.00 |
| 2 | C1-C2-C5-C6 119°; C10-C11-C12-O13 0°; C11-C12-O14-H30 -180° | 1.35 |
| 3 | C1-C2-C5-C6 60°; C10-C11-C12-O13 180°; C11-C12-O14-H30 -180° | 1.80 |
| 4 | C1-C2-C5-C6 180°; C10-C11-C12-O13 0°; C11-C12-O14-H30 180° | 3.13 |
| 5 | C1-C2-C5-C6 0°; C10-C11-C12-O13 180°; C11-C12-O14-H30 0° | 4.17 |

**C=C[C@@](F)(B(O)O)[C@@](C)(CF)c1ncnc(/C=N/O)n1**

| conformer | shape | ΔE (kcal/mol) |
| --- | --- | --- |
| 1 | C1-C2-C3-F4 4°; C2-C3-B5-O6 69°; C3-B5-O6-H24 -177°; C3-B5-O7-H25 -13°; C2-C3-C8-C9 -50° | 0.00 |
| 2 | C1-C2-C3-F4 -4°; C2-C3-B5-O6 72°; C3-B5-O6-H24 -178°; C3-B5-O7-H25 -8°; C2-C3-C8-C9 49° | 0.72 |
| 3 | C1-C2-C3-F4 -4°; C2-C3-B5-O6 53°; C3-B5-O6-H24 -178°; C3-B5-O7-H25 1°; C2-C3-C8-C9 48° | 2.68 |
| 4 | C1-C2-C3-F4 -4°; C2-C3-B5-O6 54°; C3-B5-O6-H24 -179°; C3-B5-O7-H25 0°; C2-C3-C8-C9 49° | 3.51 |
| 5 | C1-C2-C3-F4 -150°; C2-C3-B5-O6 53°; C3-B5-O6-H24 -179°; C3-B5-O7-H25 3°; C2-C3-C8-C9 45° | 4.67 |